## Conformers, computed (isolated molecules, atoms numbered as in the SMILES, hydrogens last, ±0.1 kcal/mol)

### O=S(=O)(Nc1cccs1)c1ccccn1

conformer: shape | ΔE (kcal/mol)
1: O1-S2-N4-C5 -177°; S2-N4-C5-C6 -80°; O1-S2-C10-C11 -121° | 0.00
2: O1-S2-N4-C5 -50°; S2-N4-C5-C6 79°; O1-S2-C10-C11 -16° | 0.00
3: O1-S2-N4-C5 -53°; S2-N4-C5-C6 -103°; O1-S2-C10-C11 -16° | 0.60
4: O1-S2-N4-C5 -174°; S2-N4-C5-C6 101°; O1-S2-C10-C11 -121° | 0.61

### O=S(=O)(Nc1cccs1)c1cnccc1CCOCO

1: O1-S2-N4-C5 -179°; S2-N4-C5-C6 -80°; O1-S2-C10-C11 16°; C14-C15-C16-C17 -86°; C15-C16-C17-O18 -179°; hydrogen bond O20-H···O3 1.95 Å | 0.00
2: O1-S2-N4-C5 -61°; S2-N4-C5-C6 -114°; O1-S2-C10-C11 12°; C14-C15-C16-C17 -88°; C15-C16-C17-O18 66° | 3.67
3: O1-S2-N4-C5 60°; S2-N4-C5-C6 -73°; O1-S2-C10-C11 -13°; C14-C15-C16-C17 89°; C15-C16-C17-O18 -64° | 3.89
4: O1-S2-N4-C5 -52°; S2-N4-C5-C6 87°; O1-S2-C10-C11 -176°; C14-C15-C16-C17 -91°; C15-C16-C17-O18 62° | 4.12
5: O1-S2-N4-C5 -61°; S2-N4-C5-C6 70°; O1-S2-C10-C11 1°; C14-C15-C16-C17 -5°; C15-C16-C17-O18 65° | 4.40

### O=S(=O)(Nc1ccn[nH]1)[C@]12CC[C@H]1CCCCN2

1: O1-S2-N4-C5 -55°; S2-N4-C5-C6 -123°; O1-S2-C10-C11 30° | 0.00
2: O1-S2-N4-C5 175°; S2-N4-C5-C6 142°; O1-S2-C10-C11 -75°; hydrogen bond N9-H···O3 2.18 Å | 0.07
3: O1-S2-N4-C5 -54°; S2-N4-C5-C6 -123°; O1-S2-C10-C11 32° | 1.72
4: O1-S2-N4-C5 -51°; S2-N4-C5-C6 -139°; O1-S2-C10-C11 54°; hydrogen bond N9-H···O1 2.19 Å | 2.85

### O=S(=O)(Nc1ccn[nH]1)[C@]12CC[C@@H]1CCCCN2

1: O1-S2-N4-C5 149°; S2-N4-C5-C6 -115°; O1-S2-C10-C11 46°; hydrogen bond N9-H···N18 2.07 Å | 0.00
2: O1-S2-N4-C5 -50°; S2-N4-C5-C6 -125°; O1-S2-C10-C11 33° | 0.29
3: O1-S2-N4-C5 -35°; S2-N4-C5-C6 -140°; O1-S2-C10-C11 160°; hydrogen bond N9-H···O1 2.18 Å | 0.79
4: O1-S2-N4-C5 174°; S2-N4-C5-C6 136°; O1-S2-C10-C11 45°; hydrogen bond N9-H···O3 2.26 Å | 1.79